Calculated forces (±0.9 kJ/mol/Å), one bond to hydrogen stretched or pressed. Atoms in the order of the SMILES, hydrogens last

| molecule | bond | relaxed length (Å) | length (Å) | force on H, away from its neighbour (kJ/mol/Å) | energy above the relaxed shape (kJ/mol) |
| --- | --- | --- | --- | --- | --- |
| FC(F)(F)c1ccc(-c2cc(CCl)[nH]n2)cc1 | C6–H18 | 1.079 | 0.950 | 650.6 | 37.1 |